**Acidities (calculated, isolated molecules, 298.15 K, from a machine-learned potential, ±2 kJ/mol)**

COCCOCOCC(=O)O

ion formed	atom	deprotonation enthalpy (kJ/mol)
COCCOCOCC(=O)[O-]	O	1419
COCCOCO[CH-]C(=O)O	C	1529

COCCOCOCC(C)=O

ion formed	atom	deprotonation enthalpy (kJ/mol)
[CH2-]C(=O)COCOCCOC	C	1524
COCCOCO[CH-]C(C)=O	C	1533